Conformers of CC(=O)Nc1nc(C2CC2)c[nH]1, calculated (gas phase, atoms numbered as in the SMILES, hydrogens last, from a machine-learned potential, ±0.4 kJ/mol)

| conformer | shape | relative energy (kJ/mol) |
| --- | --- | --- |
| 1 | C1-C2-N4-C5 -179°; C2-N4-C5-N6 179°; N6-C7-C8-C9 -34°; hydrogen bond N12-H···O3 2.06 Å | 0.00 |
| 2 | C1-C2-N4-C5 179°; C2-N4-C5-N6 -179°; N6-C7-C8-C9 162°; hydrogen bond N12-H···O3 2.05 Å | 5.87 |
| 3 | C1-C2-N4-C5 179°; C2-N4-C5-N6 -179°; N6-C7-C8-C9 144°; hydrogen bond N12-H···O3 2.05 Å | 8.35 |
| 4 | C1-C2-N4-C5 1°; C2-N4-C5-N6 0°; N6-C7-C8-C9 159° | 38.42 |